## Conformers of COC(=O)[C@H]1C[C@@H](C=O)OC[C@H]1CO, calculated (isolated molecules, atoms numbered as in the SMILES, hydrogens last, machine-learned potential, ±0.4 kJ/mol)

conformer	shape	energy above the lowest (kJ/mol)
1	C1-O2-C3-O4 3°; O2-C3-C5-C6 14°; C6-C7-C8-O9 -53°; C11-C12-C13-O14 167°; C12-C13-O14-H28 53°; C3 on C5 equatorial; C8 on C7 equatorial; C13 on C12 axial; hydrogen bond O14-H···O4 2.29 Å	0.0
2	C1-O2-C3-O4 0°; O2-C3-C5-C6 170°; C6-C7-C8-O9 -52°; C11-C12-C13-O14 -66°; C12-C13-O14-H28 172°; C3 on C5 equatorial; C8 on C7 equatorial; C13 on C12 axial	1.7
3	C1-O2-C3-O4 -1°; O2-C3-C5-C6 -179°; C6-C7-C8-O9 -71°; C11-C12-C13-O14 61°; C12-C13-O14-H28 -44°; C3 on C5 equatorial; C8 on C7 equatorial; C13 on C12 axial; hydrogen bond O14-H···O10 2.08 Å	3.7
4	C1-O2-C3-O4 -1°; O2-C3-C5-C6 24°; C6-C7-C8-O9 -50°; C11-C12-C13-O14 -69°; C12-C13-O14-H28 -73°; C3 on C5 equatorial; C8 on C7 equatorial; C13 on C12 axial	4.6